Computed bond strengths (isolated molecules, 298.15 K, ±0.02 eV)

**N#Cc1c[nH]c(C(F)(F)F)n1**

bond: radicals formed | bond dissociation enthalpy (eV)
- C-C: [C]#N + FC(F)(F)c1n[c]c[nH]1 | 5.929
- C-H: N#Cc1[c][nH]c(C(F)(F)F)n1 + [H] | 5.310
- C-F: N#Cc1c[nH]c([C](F)F)n1 + [F] | 5.185
- C-C: N#Cc1c[nH][c]n1 + F[C](F)F | 4.823
- N-H: N#CC1=C[N]C(C(F)(F)F)=N1 + [H] | 4.381

**CC(Br)CC(=O)O**

- O-H: CC(Br)CC([O])=O + [H] | 4.798
- C-O: CC(Br)C[C]=O + [OH] | 4.746
- C-H: [CH2]C(Br)CC(=O)O + [H] | 4.348
- C-H: C[C](Br)CC(=O)O + [H] | 4.268
- C-H: CC(Br)[CH]C(=O)O + [H] | 4.060
- C-C: [CH3] + O=C(O)C[CH]Br | 3.915
- C-C: [CH2]C(C)Br + O=[C]O | 3.909
- C-C: C[CH]Br + [CH2]C(=O)O | 3.679
- C-Br: C[CH]CC(=O)O + [Br] | 3.057

**CC(C)c1cc(=O)c2ccccc2o1**

- C-H: CC(C)c1[c]c(=O)c2ccccc2o1 + [H] | 5.036
- C-H: CC(C)c1cc(=O)c2[c]cccc2o1 + [H] | 5.001
- C-H: CC(C)c1cc(=O)c2ccc[c]c2o1 + [H] | 4.987
- C-H: CC(C)c1cc(=O)c2c[c]ccc2o1 + [H] | 4.921
- C-H: CC(C)c1cc(=O)c2cc[c]cc2o1 + [H] | 4.900
- C-C: C[CH]C + O=c1c[c]oc2ccccc12 | 4.539
- C-H: [CH2]C(C)c1cc(=O)c2ccccc2o1 + [H] | 4.442
- C-H: C[C](C)c1cc(=O)c2ccccc2o1 + [H] | 3.717
- C-C: [CH3] + C[CH]c1cc(=O)c2ccccc2o1 | 3.321

**C=C(C=CB(O)O)P(C)C**

- B-O: C=C(C=C[B]O)P(C)C + [OH] | 6.475
- C-B: [CH]=CC(=C)P(C)C + O[B]O | 5.050
- O-H: C=C(C=CB([O])O)P(C)C + [H] | 4.992
- C-H: [CH]=C(C=CB(O)O)P(C)C + [H] | 4.741
- C-H: C=C(C=[C]B(O)O)P(C)C + [H] | 4.626
- C-C: C=[C]P(C)C + [CH]=CB(O)O | 4.527
- C-H: [CH2]P(C)C(=C)C=CB(O)O + [H] | 4.226
- C-H: C=C([C]=CB(O)O)P(C)C + [H] | 4.179
- C-P: C=C(C=CB(O)O)[P]C + [CH3] | 3.080
- C-P: C=[C]C=CB(O)O + C[P]C | 3.069